Reaction thermochemistry (calculated, isolated molecules, 298.15 K, machine-learned potential, ±3 kJ/mol)

reaction: reaction enthalpy (kJ/mol)
- C#CC1CC(N)OC1=O + hydrogen ([H][H]) -> C=CC1CC(N)OC1=O: -180
- C#CC1CC(N)OC1=O + methane (C) -> acetylene (C#C) + CC1CC(N)OC1=O: 12
- C#CC1CC(N)OC1=O + chlorine (ClCl) -> C#CC1(Cl)CC(N)OC1=O + hydrogen chloride (Cl): -105
- C#CC1CC(N)OC1=O + chlorine (ClCl) -> C#CC1CC(N)(Cl)OC1=O + hydrogen chloride (Cl): -129
- CN(C)C(O)C(=O)OCS(C)(=O)=O -> CN(C)C(=O)C(=O)OCS(C)(=O)=O + hydrogen ([H][H]): 29
- CN(C)C(O)C(=O)OCS(C)(=O)=O + chlorine (ClCl) -> CN(CCl)C(O)C(=O)OCS(C)(=O)=O + hydrogen chloride (Cl): -122
- CN(C)C(O)C(=O)OCS(C)(=O)=O + chlorine (ClCl) -> CN(C)C(O)C(=O)OCS(=O)(=O)CCl + hydrogen chloride (Cl): -92
- CN(C)C(O)C(=O)OCS(C)(=O)=O + methane (C) -> CC(O)N(C)C + CS(=O)(=O)COC=O: 39
- CN(C)C(O)C(=O)OCS(C)(=O)=O + water (O) -> CN(C)C(O)C(=O)O + CS(=O)(=O)CO: -4
- CN(C)C(O)C(=O)OCS(C)(=O)=O + methane (C) -> CC(=O)OCS(C)(=O)=O + CN(C)CO: 19
- CC(=O)COC(=O)C(O)NC(C)=O + hydroxylamine (NO) -> CC(=O)NC(O)C(=O)OCC(C)=NO + water (O): -47
- CC(=O)COC(=O)C(O)NC(C)=O + methane (C) -> CC(=O)COC(C)=O + CC(=O)NCO: 3
- CC(=O)COC(=O)C(O)NC(C)=O + chlorine (ClCl) -> CC(=O)COC(=O)C(O)(Cl)NC(C)=O + hydrogen chloride (Cl): -131
- CC(=O)COC(=O)C(O)NC(C)=O -> CC(=O)COC(=O)C(=O)NC(C)=O + hydrogen ([H][H]): 51
- CC(=O)COC(=O)C(O)NC(C)=O + hydrogen ([H][H]) -> CC(=O)NC(O)C(=O)OCC(C)O: -81
- CC(=O)COC(=O)C(O)NC(C)=O + water (O) -> CC(=O)NC(O)C(=O)OCC(C)(O)O: -35
- CC(=O)COC(=O)C(O)NC(C)=O + chlorine (ClCl) -> CC(=O)NC(O)C(=O)OCC(=O)CCl + hydrogen chloride (Cl): -105
- CC(=O)COC(=O)C(O)NC(C)=O + hydrogen cyanide (C#N) -> CC(=O)NC(O)C(=O)OCC(C)(O)C#N: -53
- NCC1CSCS1 + hydrogen peroxide (OO) -> NCC1CSCS1=O + water (O): -217
- NCC1CSCS1 + chlorine (ClCl) -> NC(Cl)C1CSCS1 + hydrogen chloride (Cl): -148
- NCC1CSCS1 + hydrogen peroxide (OO) -> NCC1CS(=O)CS1 + water (O): -221
- NCC1CSCS1 + chlorine (ClCl) -> NCC1CSC(Cl)S1 + hydrogen chloride (Cl): -121
- NCC1CSCS1 + methane (C) -> CC1CSCS1 + methylamine (CN): 21